Tautomeric equilibria (calculated, gas phase, 298.15 K, ±3 kJ/mol):

tautomer A,tautomer B,ΔH (A to B) (kJ/mol),ΔG (A to B) (kJ/mol)
C#CC(NC(=O)c1ccccc1)OC,C#CC(N=C(O)c1ccccc1)OC,46.7,48.5
C#CC(NC(=O)c1ccccc1)SC,C#CC(N=C(O)c1ccccc1)SC,48.9,50.1
C#CC(NC(=O)c1ccccc1)[N+](=O)[O-],C#CC(NC(=O)c1ccccc1)=[N+]([O-])O,51.8,51.3
C#CC(NC(=O)c1ccccc1)[N+](=O)[O-],C#CC(N=C(O)c1ccccc1)=[N+]([O-])O,55.0,58.4
C#CC(NC(=O)c1ccccc1)[N+](=O)[O-],C#CC(N=C(O)c1ccccc1)[N+](=O)[O-],53.8,56.5
C#CC(NC(C)=O)NC(=O)c1ccccc1,C#CC(NC(=C)O)NC(=O)c1ccccc1,104.1,107.0
C#CC(NC(C)=O)NC(=O)c1ccccc1,C#CC(N=C(O)c1ccccc1)NC(C)=O,32.9,35.9
C#CC(NC(C)=O)NC(=O)c1ccccc1,C#CC(N=C(C)O)NC(=O)c1ccccc1,38.4,43.1
C#CC(NC(C)=O)NC(=O)c1ccccc1,C#CC(N=C(C)O)N=C(O)c1ccccc1,95.9,100.5
C#CCNC(=O)c1ccccc1,C#CCN=C(O)c1ccccc1,52.2,55.3
C=CC(Br)NC(=O)c1ccccc1,C=CC(Br)N=C(O)c1ccccc1,46.2,47.6